Electron affinities of radicals, calculated (isolated molecules, 298.15 K, ±2 kJ/mol):

| radical | anion | electron affinity (kJ/mol) |
| --- | --- | --- |
| [O]C(Cn1cccc1)OCc1nnno1 | [O-]C(Cn1cccc1)OCc1nnno1 | 336 |
| [O]C(F)(F)c1nnon1 | [O-]C(F)(F)c1nnon1 | 455 |
| [O]C(F)c1cnc(Cl)c(C(F)(F)F)c1 | [O-]C(F)c1cnc(Cl)c(C(F)(F)F)c1 | 353 |